# Bond dissociation enthalpies, computed (gas phase, 298.15 K, machine-learned potential, ±2 kJ/mol)

## CCc1ccc(-c2ccc([N+](=O)[O-])cc2)o1

bond: radicals formed | bond dissociation enthalpy (kJ/mol)
C-C: methyl radical ([CH3]) + [CH2]c1ccc(-c2ccc([N+](=O)[O-])cc2)o1 | 305.3
C-N: CCc1ccc(-c2cc[c]cc2)o1 + O=[N+][O-] | 312.3
C-H: C[CH]c1ccc(-c2ccc([N+](=O)[O-])cc2)o1 + hydrogen atom ([H]) | 345.0
C-H: [CH2]Cc1ccc(-c2ccc([N+](=O)[O-])cc2)o1 + hydrogen atom ([H]) | 428.2
C-C: ethyl radical ([CH2]C) + O=[N+]([O-])c1ccc(-c2cc[c]o2)cc1 | 471.4
C-H: CCc1ccc(-c2[c]cc([N+](=O)[O-])cc2)o1 + hydrogen atom ([H]) | 474.8
C-H: CCc1ccc(-c2c[c]c([N+](=O)[O-])cc2)o1 + hydrogen atom ([H]) | 483.6
C-H: CCc1c[c]c(-c2ccc([N+](=O)[O-])cc2)o1 + hydrogen atom ([H]) | 499.8
C-H: CCc1[c]cc(-c2ccc([N+](=O)[O-])cc2)o1 + hydrogen atom ([H]) | 502.7
C-C: CCc1cc[c]o1 + O=[N+]([O-])c1cc[c]cc1 | 539.8

## CCc1ccc(-c2ccccc2)o1

C-C: methyl radical ([CH3]) + [CH2]c1ccc(-c2ccccc2)o1 | 304.4
C-H: C[CH]c1ccc(-c2ccccc2)o1 + hydrogen atom ([H]) | 345.7
C-H: [CH2]Cc1ccc(-c2ccccc2)o1 + hydrogen atom ([H]) | 427.3
C-C: ethyl radical ([CH2]C) + [c]1ccc(-c2ccccc2)o1 | 468.7
C-H: CCc1ccc(-c2c[c]ccc2)o1 + hydrogen atom ([H]) | 471.0
C-H: CCc1ccc(-c2[c]cccc2)o1 + hydrogen atom ([H]) | 471.6
C-H: CCc1ccc(-c2cc[c]cc2)o1 + hydrogen atom ([H]) | 472.9
C-H: CCc1c[c]c(-c2ccccc2)o1 + hydrogen atom ([H]) | 499.4
C-H: CCc1[c]cc(-c2ccccc2)o1 + hydrogen atom ([H]) | 501.2
C-C: CCc1cc[c]o1 + phenyl radical ([c]1ccccc1) | 533.9